## Enthalpies of homolysis of CC(=O)CC(Br)CCCO, computed (isolated molecules, 298.15 K, ±2 kJ/mol)

bond: radicals formed | enthalpy of homolysis (kJ/mol)
C-Br: CC(=O)C[CH]CCCO + bromine atom, [Br] | 286
C-C: acetyl radical, C[C]=O + [CH2]C(Br)CCCO | 340
C-C: [CH2]C(C)=O + OCCC[CH]Br | 348
C-C: methyl radical, [CH3] + O=[C]CC(Br)CCCO | 357
C-C: [CH2]CC(Br)CC(C)=O + [CH2]O | 363
C-C: [CH2]C(Br)CC(C)=O + [CH2]CO | 369
C-C: CC(=O)C[CH]Br + [CH2]CCO | 377
C-H: CC(=O)[CH]C(Br)CCCO + hydrogen atom, [H] | 383
C-H: CC(=O)CC(Br)[CH]CCO + hydrogen atom, [H] | 391
C-O: [CH2]CCC(Br)CC(C)=O + hydroxyl radical, [OH] | 395
C-H: CC(=O)CC(Br)CC[CH]O + hydrogen atom, [H] | 395
C-H: CC(=O)C[C](Br)CCCO + hydrogen atom, [H] | 401
C-H: [CH2]C(=O)CC(Br)CCCO + hydrogen atom, [H] | 404
C-H: CC(=O)CC(Br)C[CH]CO + hydrogen atom, [H] | 411
O-H: CC(=O)CC(Br)CCC[O] + hydrogen atom, [H] | 439